Calculated bond dissociation enthalpies of OC(CCc1ccccc1)Cc1ccccc1 (isolated molecules, 298.15 K, machine-learned potential, ±3 kJ/mol)

bond	radicals formed	bond dissociation enthalpy (kJ/mol)
C-C	O[CH]CCc1ccccc1 + [CH2]c1ccccc1 (benzyl radical)	319.4
C-C	[CH2]C(O)Cc1ccccc1 + [CH2]c1ccccc1 (benzyl radical)	332.6
C-H	OC(C[CH]c1ccccc1)Cc1ccccc1 + [H] (hydrogen atom)	370.2
C-C	O[CH]Cc1ccccc1 + [CH2]Cc1ccccc1	371.5
C-H	OC([CH]c1ccccc1)CCc1ccccc1 + [H] (hydrogen atom)	374.8
C-H	O[C](CCc1ccccc1)Cc1ccccc1 + [H] (hydrogen atom)	393.8
C-O	[OH] (hydroxyl radical) + [CH](CCc1ccccc1)Cc1ccccc1	404.6
C-H	OC([CH]Cc1ccccc1)Cc1ccccc1 + [H] (hydrogen atom)	421.6
C-C	[CH2]CC(O)Cc1ccccc1 + [c]1ccccc1 (phenyl radical)	433.9
C-C	[CH2]C(O)CCc1ccccc1 + [c]1ccccc1 (phenyl radical)	438.9
O-H	[O]C(CCc1ccccc1)Cc1ccccc1 + [H] (hydrogen atom)	448.1
C-H	OC(CCc1[c]cccc1)Cc1ccccc1 + [H] (hydrogen atom)	469.8
C-H	OC(CCc1c[c]ccc1)Cc1ccccc1 + [H] (hydrogen atom)	470.0
C-H	OC(CCc1ccccc1)Cc1c[c]ccc1 + [H] (hydrogen atom)	470.9
C-H	OC(CCc1ccccc1)Cc1[c]cccc1 + [H] (hydrogen atom)	471.3
C-H	OC(CCc1cc[c]cc1)Cc1ccccc1 + [H] (hydrogen atom)	472.0
C-H	OC(CCc1ccccc1)Cc1cc[c]cc1 + [H] (hydrogen atom)	472.5